Computed deprotonation enthalpies (gas phase, 298.15 K, from a machine-learned potential, ±1.9 kJ/mol):

CCCC(O)CCC

ion formed,atom,deprotonation enthalpy (kJ/mol)
CCCC([O-])CCC,O,1557.2

O=C1CCCC1

ion formed,atom,deprotonation enthalpy (kJ/mol)
O=C1[CH-]CCC1,C,1540.0

Sc1ccc(Cl)cn1

ion formed,atom,deprotonation enthalpy (kJ/mol)
[S-]c1ccc(Cl)cn1,S,1399.9